Conformers, computed (isolated molecules, atoms numbered as in the SMILES, hydrogens last, ±0.004 eV):

C=C[C@@H](COC)O/C=C/C(F)F:

conformer,shape,ΔE (eV)
1,C1-C2-C3-C4 109°; C2-C3-C4-O5 -66°; C3-C4-O5-C6 179°; C2-C3-O7-C8 77°; C3-O7-C8-C9 -1°,0.000
2,C1-C2-C3-C4 102°; C2-C3-C4-O5 -173°; C3-C4-O5-C6 -97°; C2-C3-O7-C8 76°; C3-O7-C8-C9 -1°,0.021
3,C1-C2-C3-C4 105°; C2-C3-C4-O5 -179°; C3-C4-O5-C6 72°; C2-C3-O7-C8 78°; C3-O7-C8-C9 -3°,0.028
4,C1-C2-C3-C4 106°; C2-C3-C4-O5 -67°; C3-C4-O5-C6 179°; C2-C3-O7-C8 75°; C3-O7-C8-C9 0°,0.049
5,C1-C2-C3-C4 108°; C2-C3-C4-O5 -78°; C3-C4-O5-C6 178°; C2-C3-O7-C8 159°; C3-O7-C8-C9 0°,0.068

C=C[C@@H](COC)O/C=C/C1CC1:

conformer,shape,ΔE (eV)
1,C1-C2-C3-C4 103°; C2-C3-C4-O5 52°; C3-C4-O5-C6 177°; C2-C3-O7-C8 76°; C3-O7-C8-C9 -2°,0.000
2,C1-C2-C3-C4 101°; C2-C3-C4-O5 -171°; C3-C4-O5-C6 -94°; C2-C3-O7-C8 76°; C3-O7-C8-C9 -1°,0.017
3,C1-C2-C3-C4 107°; C2-C3-C4-O5 -79°; C3-C4-O5-C6 176°; C2-C3-O7-C8 159°; C3-O7-C8-C9 1°,0.020
4,C1-C2-C3-C4 110°; C2-C3-C4-O5 -173°; C3-C4-O5-C6 -173°; C2-C3-O7-C8 154°; C3-O7-C8-C9 -177°,0.028
5,C1-C2-C3-C4 -126°; C2-C3-C4-O5 -67°; C3-C4-O5-C6 -85°; C2-C3-O7-C8 157°; C3-O7-C8-C9 0°,0.044